Geometry, calculated (gas phase, Å, at the energy minimum):

C[C@]1(C(F)F)O[C@@H](N)C[C@H](F)[C@H]1N, C7H13F3N2O:

26
C7H13F3N2O
H -0.477 -1.696 2.745
C 0.133 0.919 -0.109
H 2.162 0.415 -0.706
H -1.630 2.012 0.579
H -2.268 -0.152 -0.128
H -0.632 -1.921 -1.924
H -1.082 -2.135 0.454
N -2.002 -0.009 -1.094
H 0.947 -1.013 3.164
C -0.029 -1.346 -1.225
H -2.448 0.839 -1.413
H -0.323 0.533 -2.188
C 0.618 -1.066 1.177
H 1.592 1.974 -1.278
C 1.577 1.285 -0.434
H 1.680 -0.950 0.952
C -0.550 0.089 -1.219
H 2.028 1.778 0.423
C -0.045 -1.968 0.154
C -0.658 2.201 0.131
O -0.002 0.234 1.135
F 0.015 3.044 0.946
N 0.497 -1.613 2.486
F 1.285 -1.374 -1.704
H 0.456 -2.934 0.127
F -0.843 2.853 -1.052

Rotational constants (GHz): 1.091, 0.664, 0.553

C[C@]1(C(N)=O)C[C@H](/C=N\O)[C@]1(Cl)CN, C8H14ClN3O2:

28
C8H14ClN3O2
H 1.389 -0.080 1.284
C -1.076 0.857 2.039
H 1.732 -2.467 -0.347
H 0.712 2.487 -1.266
N -1.003 0.355 3.212
H 1.065 -0.722 -3.743
N 1.986 -1.518 -0.099
H -1.746 2.081 -0.283
C 0.849 1.618 -0.624
H -1.251 -1.251 4.117
H 0.705 -1.664 1.627
C -1.447 0.123 0.791
H 1.850 1.223 -0.787
H -2.403 0.661 -1.123
C -0.269 -0.599 0.064
C -0.139 0.240 -2.439
C -1.618 1.014 -0.462
H -0.876 1.921 2.013
O -1.272 -1.022 3.186
C 0.981 -0.979 0.823
H 0.772 1.952 0.410
Cl -0.926 -2.092 -0.702
N 1.017 -0.369 -2.804
H 2.883 -1.570 0.366
C -0.226 0.585 -0.961
O -1.015 0.553 -3.223
H 1.595 -0.785 -2.085
H -2.268 -0.552 1.017

Rotational constants (GHz): 0.945, 0.483, 0.442

C[C@]1(C(N)=O)C[C@H](/C=N\O)[C@@]1(Cl)CN, C8H14ClN3O2:

28
C8H14ClN3O2
C 1.017 -1.145 -1.336
H 0.162 -2.571 -2.466
C 1.043 -0.605 0.104
C 1.556 -1.689 1.037
C 0.390 1.451 -0.046
O 1.690 -0.654 -2.225
H 2.165 0.955 1.130
H -0.503 -2.435 -0.865
N -0.846 3.536 0.414
N -2.008 -1.588 0.245
C -1.622 -0.232 -0.155
N 0.251 -2.250 -1.517
Cl -0.521 0.220 2.244
O -1.674 3.040 -0.609
H -2.348 0.537 0.118
H -2.921 -1.806 -0.131
H 0.158 1.552 -1.107
H -1.511 -0.209 -1.241
H -2.311 3.750 -0.711
H 1.713 -1.287 2.035
C 0.117 2.735 0.653
H 2.498 0.932 -0.632
H 0.773 3.063 1.450
H -2.096 -1.622 1.254
C -0.292 0.150 0.452
H 0.859 -2.522 1.105
C 1.754 0.763 0.139
H 2.506 -2.069 0.662

Rotational constants (GHz): 0.817, 0.506, 0.461

C[C@]1(C(N)=O)C[C@H]2CCONC[C@H]2N1, C9H17N3O2:

31
C9H17N3O2
C 0.114 2.417 -0.351
H -1.831 1.317 2.850
H 2.141 -1.903 2.257
O -1.604 2.507 1.171
H -0.181 1.087 -1.967
H 1.147 2.740 -0.503
C -0.778 -1.223 -0.929
H -3.086 1.256 1.597
C -0.043 0.999 -0.880
H -0.541 3.086 -0.918
H 1.141 -2.954 -2.000
H 1.898 0.395 -1.194
H 2.045 -0.450 1.285
N 1.130 0.165 -0.576
H -0.997 -1.264 -1.998
H -1.257 -2.075 -0.450
N -0.172 2.521 1.073
C -1.325 0.076 1.161
O 0.712 -3.212 0.662
H 0.061 3.459 1.381
C 1.109 -2.069 0.520
C -1.205 0.134 -0.363
N 1.937 -1.445 1.388
H -2.151 0.467 -0.795
C 1.463 -1.919 -1.907
H -0.336 -0.036 1.599
H 2.544 -1.909 -1.760
H 1.226 -1.387 -2.829
C -2.010 1.284 1.772
H -1.899 -0.811 1.438
C 0.749 -1.255 -0.733

Rotational constants (GHz): 1.249, 0.508, 0.470

C[C@]1(C(N)=O)CCC[C@@H]2C[C@]21N, C9H16N2O:

28
C9H16N2O
C -1.536 -0.228 -0.449
N 0.302 2.671 1.136
C 0.355 -1.467 -1.827
C 2.059 0.402 -0.511
H 2.005 -1.723 0.666
C -1.057 -1.540 -1.136
H 0.956 -2.333 -1.552
C -0.539 0.465 0.545
H -1.788 0.501 -1.217
H 0.417 3.653 0.960
O -1.217 2.548 -0.520
H -2.467 -0.447 0.077
C -0.530 1.980 0.308
H 0.365 0.658 -1.747
H 0.417 -2.023 0.854
C 0.916 -0.171 -1.316
H 2.211 1.463 -0.654
H 1.003 2.191 1.668
H -1.814 -1.806 -1.873
C -0.959 0.208 1.997
H -1.065 -2.356 -0.411
C 0.829 -0.122 0.189
H 2.968 -0.150 -0.311
H -1.115 -0.856 2.164
N 1.129 -1.313 0.957
H -1.895 0.726 2.204
H 0.259 -1.472 -2.912
H -0.208 0.543 2.710

Rotational constants (GHz): 1.359, 0.861, 0.812

C[C@]1(C(N)=O)CCC[C@@H]2C[C@@]21N, C9H16N2O:

28
C9H16N2O
C -0.076 0.241 2.312
C 0.103 2.045 -0.394
H 1.794 -1.318 1.102
C 1.426 -0.513 0.464
H 2.625 -1.120 -1.215
C 1.103 0.218 -1.951
H -1.816 -2.758 -0.499
H -2.267 1.576 0.934
H -0.854 1.248 -2.197
C -0.109 0.994 -1.455
H 1.107 2.153 -0.009
H -1.354 -1.236 -1.172
H 0.876 -0.220 -2.924
C -0.671 0.809 -0.057
H 0.365 -0.508 2.965
C -0.037 -0.233 0.862
H 1.919 0.924 -2.121
H -2.618 0.210 0.112
H 0.482 1.172 2.404
N -2.086 1.070 0.077
O -0.714 -2.402 1.670
H -0.470 2.957 -0.464
H 1.022 -1.806 -1.193
N -1.486 -1.819 -0.365
H 2.024 0.371 0.696
C -0.770 -1.581 0.775
H -1.098 0.412 2.649
C 1.581 -0.888 -1.004

Rotational constants (GHz): 1.272, 0.939, 0.820